# Reaction enthalpies from bond strengths (computed, gas phase, 298.15 K, bond dissociation enthalpies in kcal/mol, machine-learned potential, ±0.5 kcal/mol)

COC(C)(O)N(C)C + CCl → COC(C)(OC)N(C)C + Cl: ΔH 4.6 kcal/mol
  broken: O-H in COC(C)(O)N(C)C 105.1, C-Cl in CCl 83.6
  formed: O-C in COC(C)(OC)N(C)C 81.1, H-Cl in Cl 103.0